**Tautomeric equilibria, calculated (isolated molecules, 298.15 K, ±0.4 kcal/mol)**

| tautomer A | tautomer B | ΔH (A to B) (kcal/mol) | ΔG (A to B) (kcal/mol) |
| --- | --- | --- | --- |
| CC=C(O)NCC | CCNC(=O)CC | -25.0 | -25.4 |
| CCN=C(O)CC | CCNC(=O)CC | -14.7 | -15.0 |
| C=C(O)CC(O)=NCC | CCNC(=O)CC(C)=O | -26.5 | -27.2 |
| CCNC(=O)C=C(C)O | CCNC(=O)CC(C)=O | 1.3 | 0.5 |
| CCN=C(O)C=C(C)O | CCNC(=O)CC(C)=O | -13.3 | -14.3 |
| C=C(O)CC(=O)NCC | CCNC(=O)CC(C)=O | -10.1 | -10.9 |
| CCN=C(O)CC1CC1 | CCNC(=O)CC1CC1 | -14.9 | -15.1 |
| CCNC(O)=CC1CC1 | CCNC(=O)CC1CC1 | -22.8 | -23.0 |
| CCNC(O)=CCO | CCNC(=O)CCO | -23.3 | -23.5 |
| CCN=C(O)CCO | CCNC(=O)CCO | -14.6 | -14.8 |
| CCN=C(O)CN=[N+]=[N-] | CCNC(=O)CN=[N+]=[N-] | -15.8 | -16.1 |
| CCNC(O)=CN=[N+]=[N-] | CCNC(=O)CN=[N+]=[N-] | -22.0 | -22.3 |
| CCNC(O)C=O | CCNC(=O)CO | -19.0 | -19.3 |
| CCN=C(O)CO | CCNC(=O)CO | -15.6 | -15.9 |
| CCNC(O)=CO | CCNC(=O)CO | -25.6 | -26.2 |